Relaxed molecules: calculated positions (Å); atoms in no particular order

atom x y z
H1 -1.188 1.918 -1.792
C2 -1.354 -0.067 -0.980
H3 2.855 -1.181 2.695
N4 -2.538 -0.541 -1.637
C5 0.371 1.282 -0.333
H6 0.991 2.165 -0.289
C7 1.753 -0.030 1.320
H8 2.412 0.827 1.403
O9 -3.098 0.220 -2.413
C10 2.004 -1.132 2.033
C11 0.640 0.149 0.403
O12 -2.903 -1.680 -1.368
H13 1.370 -2.006 1.977
S14 -0.527 -1.087 0.118
C15 -0.785 1.163 -1.137

Bonds of each atom but hydrogen, with their lengths:
C2: N4 1.435, S14 1.712, C15 1.364
N4: C2 1.435, O9 1.223, O12 1.226
C5: H6 1.080, C11 1.378, C15 1.413
C7: H8 1.084, C10 1.336, C11 1.453
O9: N4 1.223
C10: H3 1.079, C7 1.336, H13 1.081
C11: C5 1.378, C7 1.453, S14 1.724
O12: N4 1.226
S14: C2 1.712, C11 1.724
C15: H1 1.078, C2 1.364, C5 1.413

Double bonds: N4=O12, C7=C10
Aromatic bonds: C2:S14, C2:C15, C5:C11, C5:C15, C11:S14

SMILES: C=Cc1ccc([N+](=O)[O-])s1

Atoms in the order of the SMILES: C10, C7, C11, C5, C15, C2, N4, O12, O9, S14

atom x y z
C1 1.645 2.756 -2.298
C2 -0.429 -0.623 0.656
H3 0.115 -1.590 5.024
C4 -0.752 -2.210 -1.145
C5 0.324 -0.143 1.867
H6 -0.455 -3.118 -1.653
S7 2.078 0.248 1.451
H8 1.554 0.640 -0.910
C9 -2.179 -0.286 -0.989
C10 -0.069 -1.794 -0.013
H11 0.667 -2.149 2.716
H12 0.770 -2.377 0.341
H13 -2.436 -2.838 -3.004
H14 0.648 2.321 -2.209
C15 2.108 2.490 -0.017
C16 0.070 -0.843 4.245
H17 -0.131 0.780 2.226
H18 -2.997 0.314 -1.368
C19 -1.488 0.122 0.147
C20 0.364 -1.143 2.981
C21 -1.821 -1.461 -1.647
C22 1.857 1.174 -0.021
H23 1.636 3.563 -3.021
H24 -0.224 0.159 4.528
N25 -2.470 -1.849 -2.823
H26 -3.409 -1.498 -2.908
H27 2.406 3.005 0.886
H28 2.348 1.983 -2.612
H29 -1.778 1.039 0.643
O30 2.052 3.332 -1.067

Bonds of each atom but hydrogen, with their lengths:
C1: H14 1.091, H23 1.084, H28 1.091, O30 1.419
C2: C5 1.505, C10 1.396, C19 1.391
C4: H6 1.082, C10 1.386, C21 1.398
C5: C2 1.505, S7 1.845, H17 1.090, C20 1.498
S7: C5 1.845, C22 1.753
C9: H18 1.083, C19 1.391, C21 1.393
C10: C2 1.396, C4 1.386, H12 1.081
C15: C22 1.340, H27 1.081, O30 1.347
C16: H3 1.080, C20 1.332, H24 1.082
C19: C2 1.391, C9 1.391, H29 1.082
C20: C5 1.498, H11 1.084, C16 1.332
C21: C4 1.398, C9 1.393, N25 1.398
C22: S7 1.753, H8 1.080, C15 1.340
N25: H13 1.006, C21 1.398, H26 1.006
O30: C1 1.419, C15 1.347

Double bonds: C15=C22, C16=C20
Aromatic bonds: C2:C10, C2:C19, C4:C10, C4:C21, C9:C19, C9:C21

SMILES: C=C[C@@H](S/C=C/OC)c1ccc(N)cc1

Atoms in the order of the SMILES: C16, C20, C5, S7, C22, C15, O30, C1, C2, C19, C9, C21, N25, C4, C10